Isomers (computed, gas phase, 298.15 K)

**C8H11N3O2S (±0.01 eV)**

isomer,enthalpy above the lowest of these (eV)
Cn1ncnc1S[C@H]1CC[C@@H]1C(=O)O,0.000
Cn1ncnc1S[C@H]1CC[C@H]1C(=O)O,0.083

**C5H6N2 (±0.007 eV)**

isomer,enthalpy above the lowest of these (eV)
C=CC/N=C\C#N,0.000
C=CC/N=C/C#N,0.010

**C10H18O (±0.009 eV)**

isomer,enthalpy above the lowest of these (eV)
C1CC[C@H]2CCCC[C@@H]2OC1,0.000
C1CC[C@H]2CCCC[C@H]2OC1,0.046

**C6H11N3O3 (±0.02 eV)**

isomer,enthalpy above the lowest of these (eV)
CN(CC(N)=O)C(=O)CC(N)=O,0.000
CC(=O)NCOC(=N)CC(N)=O,0.404
CC(=O)NC[C@H](N=O)NC(C)=O,2.577
NC(=O)N1CCC([N+](=O)[O-])CC1,3.171
NC(=O)[C@H]1CCC[C@H]([N+](=O)[O-])N1,3.308
CC(=O)N[C@H]1CN[C@@H]([N+](=O)[O-])C1,3.534
NCN1CC[C@H]([N+](=O)[O-])CC1=O,3.616
CC(=O)N1CCN([N+](=O)[O-])CC1,4.391
N[C@H](C(=O)NC[N+](=O)[O-])C1CC1,4.502
CN(C)N1C[C@H]([N+](=O)[O-])CC1=O,4.918
CN(C)[C@H]1CC(=O)N([N+](=O)[O-])C1,5.048
O=[N+]([O-])[C@H]1NCCC[C@@H]1/C=N\O,5.576

**C8H10N2O2 (±0.01 eV)**

isomer,enthalpy above the lowest of these (eV)
CC(=O)CCC(=O)/N=C\CC#N,0.000
CC(=O)CCC(=O)/N=C/CC#N,0.015

**C6H9NO2S (±0.009 eV)**

isomer,enthalpy above the lowest of these (eV)
CC(=O)N[C@H]1C=C1[S@@](C)=O,0.000
CC(=O)N[C@H]1C=C1[S@](C)=O,0.000

**C6H14N2O (±0.008 eV)**

isomer,enthalpy above the lowest of these (eV)
NN[C@H]1CCCC[C@@H]1O,0.000
NN[C@H]1CCCC[C@H]1O,0.046

**C14H20BrNO2S (±0.013 eV)**

isomer,enthalpy above the lowest of these (eV)
C[C@H](c1cccc(S(C)(=O)=O)c1Br)[C@@H]1CCC[C@@H]1N,0.000
C[C@H](c1cccc(S(C)(=O)=O)c1Br)[C@H]1CCC[C@H]1N,0.031
C[C@H](c1cccc(S(C)(=O)=O)c1Br)[C@@H]1CCC[C@H]1N,0.046
C[C@H](c1cccc(S(C)(=O)=O)c1Br)[C@H]1CCC[C@@H]1N,0.051